Computed forces (±0.009 eV/Å), one bond to hydrogen stretched or pressed. Atoms in the order of the SMILES, hydrogens last

| molecule | bond | relaxed length (Å) | length (Å) | force on H, away from its neighbour (eV/Å) | energy above the relaxed shape (eV) |
| --- | --- | --- | --- | --- | --- |
| C=C(/C=C\Oc1ccccc1)C(=O)O | C11–H23 | 1.08 | 1.18 | -2.80 | 0.17 |